Relaxed molecules, calculated positions (Å). Atoms in the order of the SMILES, hydrogens last

**O=Cc1ccc(F)cc1**

Double bond: O1=C2
Aromatic bonds: C3:C4, C3:C9, C4:C5, C5:C6, C6:C8, C8:C9

atom x y z
O1 -0.966 1.153 -2.833
C2 -0.514 0.167 -2.299
C3 -0.196 0.070 -0.861
C4 0.337 -1.113 -0.355
C5 0.645 -1.227 0.994
C6 0.406 -0.136 1.809
F7 0.700 -0.232 3.112
C8 -0.125 1.056 1.337
C9 -0.425 1.154 -0.010
H10 -0.308 -0.747 -2.883
H11 0.511 -1.948 -1.021
H12 1.060 -2.131 1.414
H13 -0.290 1.874 2.022
H14 -0.839 2.062 -0.426

**ClCc1cccc(Cl)c1**

Aromatic bonds: C3:C4, C3:C9, C4:C5, C5:C6, C6:C7, C7:C9

atom x y z
Cl1 1.098 -2.969 -0.854
C2 1.515 -1.594 0.224
C3 0.527 -0.482 0.081
C4 0.727 0.522 -0.862
C5 -0.202 1.546 -1.002
C6 -1.340 1.577 -0.205
C7 -1.530 0.570 0.732
Cl8 -2.940 0.597 1.735
C9 -0.610 -0.456 0.885
H10 2.514 -1.279 -0.059
H11 1.529 -1.992 1.233
H12 1.609 0.500 -1.489
H13 -0.044 2.325 -1.734
H14 -2.071 2.365 -0.303
H15 -0.783 -1.229 1.620

**COP(=O)(CCC(F)(F)F)OC**

Double bond: P3=O4

atom x y z
C1 -1.639 1.707 1.935
O2 -0.807 1.359 0.818
P3 -0.166 -0.080 0.778
O4 -1.059 -1.205 1.055
C5 0.571 -0.084 -0.852
C6 -0.487 -0.192 -1.944
C7 0.129 -0.251 -3.313
F8 0.855 0.843 -3.582
F9 -0.806 -0.348 -4.264
F10 0.946 -1.304 -3.450
O11 1.038 0.057 1.799
C12 1.587 -1.130 2.389
H13 -2.099 2.658 1.689
H14 -2.401 0.946 2.085
H15 -1.031 1.810 2.831
H16 1.246 -0.941 -0.891
H17 1.169 0.819 -0.967
H18 -1.087 -1.089 -1.811
H19 -1.152 0.669 -1.926
H20 0.789 -1.761 2.772
H21 2.235 -0.802 3.194
H22 2.170 -1.681 1.654

**N#Cc1cccc(C(N)=O)c1**

Double bond: C8=O10
Triple bond: N1#C2
Aromatic bonds: C3:C4, C3:C11, C4:C5, C5:C6, C6:C7, C7:C11

atom x y z
N1 -3.416 -1.200 1.969
C2 -2.482 -1.075 1.295
C3 -1.322 -0.917 0.466
C4 -0.921 -1.953 -0.377
C5 0.195 -1.782 -1.187
C6 0.906 -0.591 -1.154
C7 0.518 0.439 -0.298
C8 1.332 1.697 -0.315
N9 1.212 2.504 0.776
O10 2.036 1.983 -1.264
C11 -0.604 0.279 0.509
H12 -1.486 -2.872 -0.398
H13 0.505 -2.579 -1.846
H14 1.767 -0.433 -1.786
H15 1.837 3.289 0.816
H16 0.876 2.135 1.646
H17 -0.953 1.078 1.149

**N#Cc1ccc(Cc2cccc(CCO)c2)cc1**

Triple bond: N1#C2
Aromatic bonds: C3:C4, C3:C18, C4:C5, C5:C6, C6:C17, C8:C9, C8:C16, C9:C10, C10:C11, C11:C12, C12:C16, C17:C18

atom x y z
N1 5.641 -0.066 2.754
C2 4.505 0.081 2.580
C3 3.098 0.262 2.374
C4 2.252 -0.850 2.316
C5 0.893 -0.668 2.124
C6 0.351 0.613 1.992
C7 -1.133 0.793 1.787
C8 -1.624 0.098 0.541
C9 -2.436 -1.028 0.612
C10 -2.849 -1.671 -0.553
C11 -2.452 -1.191 -1.792
C12 -1.640 -0.057 -1.888
C13 -1.153 0.432 -3.223
C14 0.107 -0.311 -3.659
O15 1.189 -0.106 -2.771
C16 -1.234 0.572 -0.714
C17 1.207 1.711 2.044
C18 2.573 1.545 2.233
H19 2.666 -1.842 2.420
H20 0.240 -1.530 2.068
H21 -1.357 1.859 1.730
H22 -1.667 0.398 2.653
H23 -2.752 -1.402 1.577
H24 -3.482 -2.545 -0.491
H25 -2.777 -1.692 -2.696
H26 -1.926 0.287 -3.981
H27 -0.928 1.496 -3.171
H28 0.442 0.059 -4.627
H29 -0.113 -1.379 -3.762
H30 0.923 -0.421 -1.903
H31 -0.601 1.450 -0.777
H32 0.802 2.708 1.934
H33 3.232 2.400 2.270

**COC[C@@H](O)COP(=O)(O)O**

Double bond: P8=O9

atom x y z
C1 -3.051 1.409 -0.847
O2 -1.809 0.944 -1.333
C3 -1.288 -0.107 -0.546
C4 0.087 -0.405 -1.099
O5 0.857 0.796 -1.124
C6 0.832 -1.447 -0.297
O7 0.927 -1.070 1.079
P8 2.283 -0.409 1.594
O9 3.477 -1.090 1.115
O10 2.129 1.115 1.275
O11 2.081 -0.409 3.154
H12 -3.805 0.618 -0.889
H13 -2.959 1.759 0.183
H14 -3.358 2.233 -1.484
H15 -1.214 0.200 0.502
H16 -1.925 -0.996 -0.612
H17 -0.015 -0.784 -2.121
H18 0.266 1.478 -1.463
H19 1.828 -1.605 -0.709
H20 0.282 -2.386 -0.331
H21 1.729 1.227 0.391
H22 2.648 -1.069 3.561

**O=C[C@@H](CCO)c1ccco1**

Double bond: O1=C2
Aromatic bonds: C7:C8, C7:O11, C8:C9, C9:C10, C10:O11

atom x y z
O1 -2.391 -1.038 -1.046
C2 -1.442 -0.287 -1.028
C3 -0.475 -0.221 0.135
C4 0.571 -1.352 0.031
C5 -0.056 -2.729 -0.159
O6 -1.099 -2.982 0.763
C7 0.160 1.118 0.234
C8 0.101 2.108 1.160
C9 0.939 3.165 0.676
C10 1.435 2.738 -0.508
O11 0.972 1.489 -0.798
H12 -1.233 0.373 -1.886
H13 -1.058 -0.390 1.040
H14 1.148 -1.332 0.955
H15 1.259 -1.149 -0.792
H16 0.702 -3.492 0.005
H17 -0.420 -2.841 -1.183
H18 -1.886 -2.546 0.416
H19 -0.465 2.085 2.074
H20 1.142 4.110 1.147
H21 2.095 3.173 -1.234

**CSC1=CCC[C@@H]1c1ccc(C(F)(F)F)cc1**

Double bond: C3=C4
Aromatic bonds: C8:C9, C8:C17, C9:C10, C10:C11, C11:C16, C16:C17

atom x y z
C1 0.989 0.298 4.053
S2 -0.335 -0.118 2.915
C3 0.542 -0.986 1.693
C4 1.848 -1.278 1.606
C5 2.166 -2.016 0.332
C6 0.778 -2.431 -0.185
C7 -0.231 -1.461 0.479
C8 -0.642 -0.319 -0.421
C9 -1.932 -0.260 -0.939
C10 -2.314 0.766 -1.798
C11 -1.394 1.743 -2.147
C12 -1.783 2.882 -3.039
F13 -1.922 4.025 -2.351
F14 -2.942 2.663 -3.668
F15 -0.858 3.115 -3.980
C16 -0.098 1.701 -1.637
C17 0.271 0.679 -0.778
H18 1.734 0.921 3.562
H19 1.454 -0.603 4.447
H20 0.535 0.855 4.869
H21 2.599 -0.998 2.330
H22 2.687 -1.366 -0.376
H23 2.811 -2.878 0.499
H24 0.559 -3.444 0.152
H25 0.702 -2.413 -1.270
H26 -1.136 -1.992 0.779
H27 -2.650 -1.021 -0.665
H28 -3.320 0.805 -2.190
H29 0.613 2.468 -1.910
H30 1.271 0.659 -0.366